## Conformers, calculated (isolated molecules, atoms numbered as in the SMILES, hydrogens last, ±0.4 kJ/mol)

### CNc1nnncc1[C@@H](C)c1nc2cccnc2o1

conformer,shape,ΔE (kJ/mol)
1,C1-N2-C3-N4 -6°; C7-C8-C9-C10 -14°; C8-C9-C11-N12 91°; hydrogen bond N2-H···N12 2.11 Å,0.0
2,C1-N2-C3-N4 6°; C7-C8-C9-C10 115°; C8-C9-C11-N12 -84°; hydrogen bond N2-H···N12 2.05 Å,0.9
3,C1-N2-C3-N4 6°; C7-C8-C9-C10 114°; C8-C9-C11-N12 -86°; hydrogen bond N2-H···N12 2.06 Å,1.0
4,C1-N2-C3-N4 6°; C7-C8-C9-C10 118°; C8-C9-C11-N12 103°,10.0

### OCCc1ccc(OC(F)(F)F)c2c1CCCC2

conformer,shape,ΔE (kJ/mol)
1,H19-O1-C2-C3 61°; O1-C2-C3-C4 -62°; C2-C3-C4-C5 91°; C6-C7-O8-C9 -80°; C7-O8-C9-F10 68°,0.0
2,H19-O1-C2-C3 -177°; O1-C2-C3-C4 -177°; C2-C3-C4-C5 -90°; C6-C7-O8-C9 80°; C7-O8-C9-F10 174°,3.6
3,H19-O1-C2-C3 57°; O1-C2-C3-C4 -62°; C2-C3-C4-C5 94°; C6-C7-O8-C9 -1°; C7-O8-C9-F10 180°,3.8
4,H19-O1-C2-C3 178°; O1-C2-C3-C4 177°; C2-C3-C4-C5 88°; C6-C7-O8-C9 74°; C7-O8-C9-F10 173°,4.9
5,H19-O1-C2-C3 65°; O1-C2-C3-C4 176°; C2-C3-C4-C5 93°; C6-C7-O8-C9 79°; C7-O8-C9-F10 54°,5.6

### C=C(C)/C=C(\O)CC#CC

conformer,shape,ΔE (kJ/mol)
1,C1-C2-C4-C5 44°; C4-C5-O6-H17 3°; C4-C5-C7-C8 1°,0.0
2,C1-C2-C4-C5 -179°; C4-C5-O6-H17 -162°; C4-C5-C7-C8 140°,4.5
3,C1-C2-C4-C5 44°; C4-C5-O6-H17 5°; C4-C5-C7-C8 -113°,5.8
4,C1-C2-C4-C5 43°; C4-C5-O6-H17 2°; C4-C5-C7-C8 115°,5.9
5,C1-C2-C4-C5 -179°; C4-C5-O6-H17 0°; C4-C5-C7-C8 0°,6.1

### CC(C)[C@@H]1C[C@@H](CN)C(=O)O1

conformer,shape,ΔE (kJ/mol)
1,C1-C2-C4-C5 179°; C5-C6-C7-N8 62°; C6-C7-N8-H25 -165°,0.0
2,C1-C2-C4-C5 175°; C5-C6-C7-N8 57°; C6-C7-N8-H25 77°,0.2
3,C1-C2-C4-C5 53°; C5-C6-C7-N8 62°; C6-C7-N8-H25 -165°,0.3
4,C1-C2-C4-C5 -70°; C5-C6-C7-N8 -172°; C6-C7-N8-H25 179°; hydrogen bond N8-H···O10 2.30 Å,2.2
5,C1-C2-C4-C5 180°; C5-C6-C7-N8 -171°; C6-C7-N8-H25 -180°; hydrogen bond N8-H···O10 2.29 Å,2.8

### CS[C@@]12CCC[C@@H](P(C)C)C[C@H]1[C@@H](F)CC2

conformer,shape,ΔE (kJ/mol)
1,C1-S2-C3-C4 56°; C6-C7-P8-C9 -74°,0.0
2,C1-S2-C3-C4 56°; C6-C7-P8-C9 77°,1.6
3,C1-S2-C3-C4 71°; C6-C7-P8-C9 175°,6.1
4,C1-S2-C3-C4 151°; C6-C7-P8-C9 -171°,7.3
5,C1-S2-C3-C4 178°; C6-C7-P8-C9 -169°,7.8

### COc1ccc(CCC(Br)Br)cc1

conformer,shape,ΔE (kJ/mol)
1,C1-O2-C3-C4 179°; C5-C6-C7-C8 71°; C6-C7-C8-C9 57°; C7-C8-C9-Br10 64°,0.0
2,C1-O2-C3-C4 0°; C5-C6-C7-C8 75°; C6-C7-C8-C9 58°; C7-C8-C9-Br10 -174°,0.6
3,C1-O2-C3-C4 1°; C5-C6-C7-C8 90°; C6-C7-C8-C9 -179°; C7-C8-C9-Br10 -62°,5.3
4,C1-O2-C3-C4 0°; C5-C6-C7-C8 89°; C6-C7-C8-C9 -178°; C7-C8-C9-Br10 172°,5.6
5,C1-O2-C3-C4 -1°; C5-C6-C7-C8 109°; C6-C7-C8-C9 -65°; C7-C8-C9-Br10 -51°,12.6